Effects of one substituent (computed, isolated molecules, 298.15 K, ±0.5 kcal/mol)

**Bond dissociation enthalpy**

| substituent | molecule | product | bond dissociation enthalpy (kcal/mol) |
| --- | --- | --- | --- |
| ethynyl | C#CCN(C)C(=O)C[N+](=O)[O-] | C#CCN(C)[C]=O + [CH2][N+](=O)[O-] | 82.0 |
| methylsulfonyl | CN(CS(C)(=O)=O)C(=O)C[N+](=O)[O-] | CN([C]=O)CS(C)(=O)=O + [CH2][N+](=O)[O-] | 83.2 |
| aminomethyl | CN(CCN)C(=O)C[N+](=O)[O-] | CN([C]=O)CCN + [CH2][N+](=O)[O-] | 82.6 |
| chloro | CN(CCl)C(=O)C[N+](=O)[O-] | CN([C]=O)CCl + [CH2][N+](=O)[O-] | 81.7 |
| propargyl | C#CCCN(C)C(=O)C[N+](=O)[O-] | C#CCCN(C)[C]=O + [CH2][N+](=O)[O-] | 82.4 |
| H | CN(C)C(=O)C[N+](=O)[O-] | CN(C)[C]=O + [CH2][N+](=O)[O-] | 81.8 |
| amino | CN(CN)C(=O)C[N+](=O)[O-] | CN([C]=O)CN + [CH2][N+](=O)[O-] | 82.5 |
| bromo | CN(CBr)C(=O)C[N+](=O)[O-] | CN([C]=O)CBr + [CH2][N+](=O)[O-] | 81.9 |
| hydroxymethyl | CN(CCO)C(=O)C[N+](=O)[O-] | CN([C]=O)CCO + [CH2][N+](=O)[O-] | 83.2 |
| carbamoyl | CN(CC(N)=O)C(=O)C[N+](=O)[O-] | CN([C]=O)CC(N)=O + [CH2][N+](=O)[O-] | 83.2 |
| isopropyl | CC(C)CN(C)C(=O)C[N+](=O)[O-] | CC(C)CN(C)[C]=O + [CH2][N+](=O)[O-] | 81.2 |
| fluoro | CN(CF)C(=O)C[N+](=O)[O-] | CN([C]=O)CF + [CH2][N+](=O)[O-] | 81.1 |
| carboxy | CN(CC(=O)O)C(=O)C[N+](=O)[O-] | CN([C]=O)CC(=O)O + [CH2][N+](=O)[O-] | 82.1 |
| phenyl | CN(Cc1ccccc1)C(=O)C[N+](=O)[O-] | CN([C]=O)Cc1ccccc1 + [CH2][N+](=O)[O-] | 82.3 |
| trifluoromethyl | CN(CC(F)(F)F)C(=O)C[N+](=O)[O-] | CN([C]=O)CC(F)(F)F + [CH2][N+](=O)[O-] | 82.2 |
| cyclobutyl | CN(CC1CCC1)C(=O)C[N+](=O)[O-] | CN([C]=O)CC1CCC1 + [CH2][N+](=O)[O-] | 82.4 |
| cyano | CN(CC#N)C(=O)C[N+](=O)[O-] | CN([C]=O)CC#N + [CH2][N+](=O)[O-] | 81.6 |
| tert-butyl | CN(CC(C)(C)C)C(=O)C[N+](=O)[O-] | CN([C]=O)CC(C)(C)C + [CH2][N+](=O)[O-] | 81.5 |
| formyl | CN(CC=O)C(=O)C[N+](=O)[O-] | CN([C]=O)CC=O + [CH2][N+](=O)[O-] | 82.0 |
| dimethylamino | CN(C)CN(C)C(=O)C[N+](=O)[O-] | CN(C)CN(C)[C]=O + [CH2][N+](=O)[O-] | 81.9 |
| acetyl | CC(=O)CN(C)C(=O)C[N+](=O)[O-] | CC(=O)CN(C)[C]=O + [CH2][N+](=O)[O-] | 82.7 |
| acetamido | CC(=O)NCN(C)C(=O)C[N+](=O)[O-] | CC(=O)NCN(C)[C]=O + [CH2][N+](=O)[O-] | 82.6 |
| cyclopropyl | CN(CC1CC1)C(=O)C[N+](=O)[O-] | CN([C]=O)CC1CC1 + [CH2][N+](=O)[O-] | 82.3 |
| mercapto | CN(CS)C(=O)C[N+](=O)[O-] | CN([C]=O)CS + [CH2][N+](=O)[O-] | 82.4 |
| 4-aminophenyl | CN(Cc1ccc(N)cc1)C(=O)C[N+](=O)[O-] | CN([C]=O)Cc1ccc(N)cc1 + [CH2][N+](=O)[O-] | 82.2 |
| methyl | CCN(C)C(=O)C[N+](=O)[O-] | CCN(C)[C]=O + [CH2][N+](=O)[O-] | 82.3 |
| vinyl | C=CCN(C)C(=O)C[N+](=O)[O-] | C=CCN(C)[C]=O + [CH2][N+](=O)[O-] | 82.0 |
| ethyl | CCCN(C)C(=O)C[N+](=O)[O-] | CCCN(C)[C]=O + [CH2][N+](=O)[O-] | 82.4 |
| benzyl | CN(CCc1ccccc1)C(=O)C[N+](=O)[O-] | CN([C]=O)CCc1ccccc1 + [CH2][N+](=O)[O-] | 82.9 |
| hydroxy | CN(CO)C(=O)C[N+](=O)[O-] | CN([C]=O)CO + [CH2][N+](=O)[O-] | 83.0 |
| acetoxy | CC(=O)OCN(C)C(=O)C[N+](=O)[O-] | CC(=O)OCN(C)[C]=O + [CH2][N+](=O)[O-] | 84.0 |
| methoxy | COCN(C)C(=O)C[N+](=O)[O-] | COCN(C)[C]=O + [CH2][N+](=O)[O-] | 81.0 |
| methylthio | CSCN(C)C(=O)C[N+](=O)[O-] | CSCN(C)[C]=O + [CH2][N+](=O)[O-] | 82.3 |
| nitro | CN(C[N+](=O)[O-])C(=O)C[N+](=O)[O-] | CN([C]=O)C[N+](=O)[O-] + [CH2][N+](=O)[O-] | 82.0 |
| methoxycarbonyl | COC(=O)CN(C)C(=O)C[N+](=O)[O-] | COC(=O)CN(C)[C]=O + [CH2][N+](=O)[O-] | 82.3 |

**Deprotonation enthalpy**

| substituent | molecule | product | deprotonation enthalpy (kcal/mol) |
| --- | --- | --- | --- |
| acetamido | CC(=O)NCOC(=N)CC(N)=O | CC(=O)NCOC(=N)[CH-]C(N)=O | 344.8 |
| propynyl | CC#CCOC(=N)CC(N)=O | CC#CCOC(=N)[CH-]C(N)=O | 349.8 |
| trifluoromethoxy | N=C(CC(N)=O)OCOC(F)(F)F | N=C([CH-]C(N)=O)OCOC(F)(F)F | 342.6 |
| 4-fluorophenyl | N=C(CC(N)=O)OCc1ccc(F)cc1 | N=C([CH-]C(N)=O)OCc1ccc(F)cc1 | 346.5 |
| chloromethyl | N=C(CC(N)=O)OCCCl | N=C([CH-]C(N)=O)OCCCl | 348.5 |
| chloro | N=C(CC(N)=O)OCCl | N=C([CH-]C(N)=O)OCCl | 343.3 |
| H | COC(=N)CC(N)=O | COC(=N)[CH-]C(N)=O | 351.5 |

**Proton affinity**

| substituent | molecule | product | proton affinity (kcal/mol) |
| --- | --- | --- | --- |
| acetoxy | CC(=O)ON1CCN(Br)CC1 | CC(=O)O[NH+]1CCN(Br)CC1 | 220.5 |
| ethyl | CCN1CCN(Br)CC1 | CC[NH+]1CCN(Br)CC1 | 226.6 |
| trifluoromethyl | FC(F)(F)N1CCN(Br)CC1 | FC(F)(F)[NH+]1CCN(Br)CC1 | 201.7 |
| chloro | ClN1CCN(Br)CC1 | Cl[NH+]1CCN(Br)CC1 | 207.7 |
| methylthio | CSN1CCN(Br)CC1 | CS[NH+]1CCN(Br)CC1 | 215.9 |
| tert-butyl | CC(C)(C)N1CCN(Br)CC1 | CC(C)(C)[NH+]1CCN(Br)CC1 | 230.8 |
| methoxy | CON1CCN(Br)CC1 | CO[NH+]1CCN(Br)CC1 | 215.6 |
| phenyl | BrN1CCN(c2ccccc2)CC1 | BrN1CC[NH+](c2ccccc2)CC1 | 223.6 |
| mercapto | SN1CCN(Br)CC1 | S[NH+]1CCN(Br)CC1 | 210.9 |
| fluoro | FN1CCN(Br)CC1 | F[NH+]1CCN(Br)CC1 | 203.9 |
| acetamido | CC(=O)NN1CCN(Br)CC1 | CC(=O)N[NH+]1CCN(Br)CC1 | 220.1 |
| H | BrN1CCNCC1 | BrN1CC[NH2+]CC1 | 220.6 |
| dimethylamino | CN(C)N1CCN(Br)CC1 | CN(C)[NH+]1CCN(Br)CC1 | 223.5 |
| amino | NN1CCN(Br)CC1 | N[NH+]1CCN(Br)CC1 | 218.9 |
| cyano | N#CN1CCN(Br)CC1 | N#C[NH+]1CCN(Br)CC1 | 188.5 |
| ethynyl | C#CN1CCN(Br)CC1 | C#C[NH+]1CCN(Br)CC1 | 205.9 |
| vinyl | C=CN1CCN(Br)CC1 | C=C[NH+]1CCN(Br)CC1 | 217.4 |
| benzyl | BrN1CCN(Cc2ccccc2)CC1 | BrN1CC[NH+](Cc2ccccc2)CC1 | 228.4 |
| cyclopropyl | BrN1CCN(C2CC2)CC1 | BrN1CC[NH+](C2CC2)CC1 | 224.3 |
| methyl | CN1CCN(Br)CC1 | C[NH+]1CCN(Br)CC1 | 225.5 |
| hydroxy | ON1CCN(Br)CC1 | O[NH+]1CCN(Br)CC1 | 212.2 |
| hydroxymethyl | OCN1CCN(Br)CC1 | OC[NH+]1CCN(Br)CC1 | 221.4 |
| bromo | BrN1CCN(Br)CC1 | BrN1CC[NH+](Br)CC1 | 210.0 |
| nitro | O=[N+]([O-])N1CCN(Br)CC1 | O=[N+]([O-])[NH+]1CCN(Br)CC1 | 192.9 |
| aminomethyl | NCN1CCN(Br)CC1 | NC[NH+]1CCN(Br)CC1 | 228.3 |
| isopropyl | CC(C)N1CCN(Br)CC1 | CC(C)[NH+]1CCN(Br)CC1 | 228.7 |